**Calculated electron affinities of radicals (gas phase, 298.15 K, machine-learned potential, ±0.6 kcal/mol)**

radical	anion	electron affinity (kcal/mol)
[CH2]C(=O)Nc1cccc(C(=O)OCC)c1	[CH2-]C(=O)Nc1cccc(C(=O)OCC)c1	47.2
COc1cccc(C[CH]C=O)c1	COc1cccc(C[CH-]C=O)c1	48.2
CCOC(=O)c1cccc([N]C(C)=O)c1	CCOC(=O)c1cccc([N-]C(C)=O)c1	66.5